# Conformers (calculated, gas phase, atoms numbered as in the SMILES, hydrogens last, from a machine-learned potential, ±0.4 kJ/mol)

## CC[C@](N)(n1nc(Br)nc1N(CC(N)=O)C(F)F)S(N)(=O)=O

conformer	shape	energy above the lowest (kJ/mol)
1	C1-C2-C3-N4 60°; C2-C3-N4-H28 61°; C2-C3-N5-N6 -55°; N9-C10-N11-C12 -48°; C10-N11-C12-C13 -84°; hydrogen bond N14-H···N4 2.15 Å	0.00
2	C1-C2-C3-N4 59°; C2-C3-N4-H28 60°; C2-C3-N5-N6 159°; N9-C10-N11-C12 77°; C10-N11-C12-C13 124°	2.07
3	C1-C2-C3-N4 -43°; C2-C3-N4-H28 89°; C2-C3-N5-N6 -1°; N9-C10-N11-C12 -10°; C10-N11-C12-C13 -64°; hydrogen bond N20-H···O15 1.81 Å	2.96
4	C1-C2-C3-N4 61°; C2-C3-N4-H28 -55°; C2-C3-N5-N6 -32°; N9-C10-N11-C12 -79°; C10-N11-C12-C13 -135°; hydrogen bond N4-H···O15 2.00 Å	4.13
5	C1-C2-C3-N4 55°; C2-C3-N4-H28 52°; C2-C3-N5-N6 -14°; N9-C10-N11-C12 -40°; C10-N11-C12-C13 -162°; hydrogen bond N20-H···O15 1.93 Å	11.31

## C=C(C)CC(=O)/N=C/S(C)(=O)=O

conformer	shape	energy above the lowest (kJ/mol)
1	C1-C2-C4-C5 -102°; C2-C4-C5-O6 -95°; C4-C5-N7-C8 -97°; N7-C8-S9-C10 6°	0.00
2	C1-C2-C4-C5 -113°; C2-C4-C5-O6 -117°; C4-C5-N7-C8 -118°; N7-C8-S9-C10 3°	1.76
3	C1-C2-C4-C5 114°; C2-C4-C5-O6 4°; C4-C5-N7-C8 131°; N7-C8-S9-C10 -5°	2.98
4	C1-C2-C4-C5 -81°; C2-C4-C5-O6 123°; C4-C5-N7-C8 110°; N7-C8-S9-C10 -11°	3.52
5	C1-C2-C4-C5 -108°; C2-C4-C5-O6 -86°; C4-C5-N7-C8 132°; N7-C8-S9-C10 -7°	3.89

## O=C(O)/C=C/C(F)F

conformer	shape	energy above the lowest (kJ/mol)
1	O1-C2-O3-H9 0°; O1-C2-C4-C5 0°; C4-C5-C6-F7 -122°	0.00
2	O1-C2-O3-H9 0°; O1-C2-C4-C5 -180°; C4-C5-C6-F7 -121°	0.53
3	O1-C2-O3-H9 -179°; O1-C2-C4-C5 4°; C4-C5-C6-F7 -125°	22.43
4	O1-C2-O3-H9 -173°; O1-C2-C4-C5 -154°; C4-C5-C6-F7 -121°	26.57
5	O1-C2-O3-H9 -172°; O1-C2-C4-C5 -155°; C4-C5-C6-F7 -6°	29.76

12
O=C(O)/C=C/C(F)F conformer 1, 0.00 kJ/mol
O 0.938 -1.002 -2.035
C -0.145 -0.916 -1.519
O -1.263 -1.447 -2.051
C -0.438 -0.228 -0.240
C 0.541 0.364 0.439
C 0.292 1.066 1.727
F 0.682 2.363 1.624
F 1.046 0.505 2.708
H -0.998 -1.874 -2.875
H -1.462 -0.230 0.105
H 1.559 0.353 0.072
H -0.750 1.046 2.043

12
O=C(O)/C=C/C(F)F conformer 2, 0.53 kJ/mol
O -2.555 -1.307 -0.594
C -1.626 -0.911 0.061
O -1.527 -1.103 1.390
C -0.482 -0.169 -0.509
C 0.550 0.263 0.213
C 1.678 1.007 -0.412
F 2.842 0.342 -0.193
F 1.804 2.225 0.173
H -2.317 -1.593 1.651
H -0.546 0.001 -1.574
H 0.614 0.094 1.279
H 1.563 1.151 -1.485

12
O=C(O)/C=C/C(F)F conformer 3, 22.43 kJ/mol
O 1.125 -1.623 1.644
C 1.364 -0.545 1.182
O 2.471 0.132 1.559
C 0.504 0.142 0.177
C -0.649 -0.409 -0.188
C -1.569 0.203 -1.190
F -2.800 0.355 -0.638
F -1.138 1.432 -1.567
H 2.508 0.983 1.115
H 0.822 1.086 -0.247
H -0.957 -1.354 0.242
H -1.680 -0.403 -2.089

12
O=C(O)/C=C/C(F)F conformer 4, 26.57 kJ/mol
O 2.537 -1.491 -0.707
C 1.622 -0.747 -0.918
O 1.351 -0.322 -2.169
C 0.732 -0.270 0.176
C -0.530 0.125 0.017
C -1.376 0.527 1.175
F -2.476 -0.265 1.236
F -1.817 1.799 0.993
H 0.666 0.351 -2.150
H 1.174 -0.335 1.161
H -1.027 0.154 -0.945
H -0.858 0.474 2.131

## O=C(O)/C=C\C(F)F

conformer	shape	energy above the lowest (kJ/mol)
1	O1-C2-O3-H9 0°; O1-C2-C4-C5 1°; C4-C5-C6-F7 122°	0.00
2	O1-C2-O3-H9 0°; O1-C2-C4-C5 174°; C4-C5-C6-F7 -135°	5.99
3	O1-C2-O3-H9 -178°; O1-C2-C4-C5 13°; C4-C5-C6-F7 -120°	23.97
4	O1-C2-O3-H9 0°; O1-C2-C4-C5 0°; C4-C5-C6-F7 -60°	26.31

12
O=C(O)/C=C\C(F)F conformer 1, 0.00 kJ/mol
O -1.308 -1.235 0.463
C -0.640 -1.191 -0.539
O -0.750 -2.099 -1.526
C 0.391 -0.183 -0.884
C 0.750 0.843 -0.112
C 0.208 1.190 1.237
F 1.245 1.214 2.118
F -0.290 2.456 1.181
H -1.432 -2.724 -1.247
H 0.867 -0.322 -1.843
H 1.518 1.524 -0.458
H -0.560 0.525 1.611

12
O=C(O)/C=C\C(F)F conformer 2, 5.99 kJ/mol
O 0.392 -1.435 2.404
C 0.401 -0.781 1.394
O 1.430 0.026 1.064
C -0.711 -0.814 0.418
C -0.887 -0.077 -0.681
C -0.009 0.997 -1.235
F -0.799 2.048 -1.586
F 0.568 0.540 -2.380
H 2.074 -0.060 1.778
H -1.457 -1.549 0.681
H -1.773 -0.248 -1.282
H 0.770 1.354 -0.575

12
O=C(O)/C=C\C(F)F conformer 3, 23.97 kJ/mol
O 1.600 -0.893 -0.719
C 0.444 -1.137 -0.920
O 0.099 -2.027 -1.875
C -0.704 -0.533 -0.186
C -0.625 0.531 0.615
C 0.598 1.331 0.930
F 0.809 1.276 2.272
F 0.333 2.632 0.625
H -0.857 -2.101 -1.938
H -1.674 -0.996 -0.323
H -1.520 0.897 1.102
H 1.498 1.020 0.417

12
O=C(O)/C=C\C(F)F conformer 4, 26.31 kJ/mol
O -1.381 -1.086 0.522
C -0.765 -0.288 1.173
O -1.014 -0.054 2.482
C 0.348 0.577 0.713
C 0.859 0.610 -0.520
C 0.448 -0.202 -1.720
F 0.598 -1.528 -1.493
F -0.843 0.029 -2.053
H -1.743 -0.639 2.724
H 0.763 1.231 1.466
H 1.672 1.299 -0.705
H 1.058 0.050 -2.587

## NC(=O)[C@H]1CC(=O)N(CO)C1

conformer	shape	energy above the lowest (kJ/mol)
1	H12-N1-C2-O3 -180°; N1-C2-C4-C5 -80°; C6-N8-C9-O10 67°; N8-C9-O10-H19 -77°; hydrogen bond N1-H···O10 2.22 Å	0.00
2	H12-N1-C2-O3 175°; N1-C2-C4-C5 128°; C6-N8-C9-O10 68°; N8-C9-O10-H19 -71°	1.02
3	H12-N1-C2-O3 -180°; N1-C2-C4-C5 -69°; C6-N8-C9-O10 -66°; N8-C9-O10-H19 73°	2.75
4	H12-N1-C2-O3 173°; N1-C2-C4-C5 65°; C6-N8-C9-O10 67°; N8-C9-O10-H19 -71°	3.19
5	H12-N1-C2-O3 177°; N1-C2-C4-C5 65°; C6-N8-C9-O10 -69°; N8-C9-O10-H19 71°	3.49